Conformers, computed (isolated molecules, atoms numbered as in the SMILES, hydrogens last, ±0.1 kcal/mol)

**FC(F)(F)[C@@H](Cl)CCCCl**

conformer: shape | energy above the lowest (kcal/mol)
1: F1-C2-C5-Cl6 176°; C2-C5-C7-C8 -179°; C5-C7-C8-C9 -51°; C7-C8-C9-Cl10 -56° | 0.00
2: F1-C2-C5-Cl6 57°; C2-C5-C7-C8 174°; C5-C7-C8-C9 -178°; C7-C8-C9-Cl10 66° | 0.30
3: F1-C2-C5-Cl6 -65°; C2-C5-C7-C8 173°; C5-C7-C8-C9 -178°; C7-C8-C9-Cl10 179° | 1.06
4: F1-C2-C5-Cl6 -178°; C2-C5-C7-C8 -61°; C5-C7-C8-C9 -169°; C7-C8-C9-Cl10 -63° | 1.29
5: F1-C2-C5-Cl6 -177°; C2-C5-C7-C8 -63°; C5-C7-C8-C9 -177°; C7-C8-C9-Cl10 65° | 1.42

**C=C[C@H]1CC[C@H](N)CC1**

1: C1-C2-C3-C4 118°; C5-C6-N7-H19 60°; C2 on C3 equatorial; N7 on C6 equatorial | 0.00
2: C1-C2-C3-C4 -3°; C5-C6-N7-H19 61°; C2 on C3 equatorial; N7 on C6 equatorial | 0.36
3: C1-C2-C3-C4 11°; C5-C6-N7-H19 178°; C2 on C3 axial; N7 on C6 axial | 2.41
4: C1-C2-C3-C4 118°; C5-C6-N7-H19 179°; C2 on C3 axial; N7 on C6 axial | 2.49
5: C1-C2-C3-C4 118°; C5-C6-N7-H19 58°; C2 on C3 axial; N7 on C6 axial | 3.30

**CC(=O)Nc1cccc2cc(O)[nH]c12**

1: C1-C2-N4-C5 176°; C2-N4-C5-C6 -152°; C10-C11-O12-H23 4°; hydrogen bond N13-H···O3 1.89 Å | 0.00
2: C1-C2-N4-C5 176°; C2-N4-C5-C6 -151°; C10-C11-O12-H23 -163°; hydrogen bond N13-H···O3 1.85 Å | 1.43
3: C1-C2-N4-C5 -6°; C2-N4-C5-C6 -97°; C10-C11-O12-H23 -1° | 4.06
4: C1-C2-N4-C5 177°; C2-N4-C5-C6 -27°; C10-C11-O12-H23 3° | 5.49